**Computed proton affinities (gas phase, 298.15 K, ±2 kJ/mol)**

O=C=C(O)COC(F)(F)F

| ion formed | atom | proton affinity (kJ/mol) |
| --- | --- | --- |
| O=C=C([OH2+])COC(F)(F)F | O | 716.2 |
| OC(=C=[OH+])COC(F)(F)F | O | 663.3 |

CCCOC(=O)CNC(C)=O

| ion formed | atom | proton affinity (kJ/mol) |
| --- | --- | --- |
| CCCOC(=O)CNC(C)=[OH+] | O | 911.9 |

CC(=O)NCNC(=O)C(N)NC(C)=O

| ion formed | atom | proton affinity (kJ/mol) |
| --- | --- | --- |
| CC(=O)NCNC(=O)C([NH3+])NC(C)=O | N | 952.4 |
| CC(=O)NCNC(=[OH+])C(N)NC(C)=O | O | 952.2 |
| CC(=O)NC(N)C(=O)NCNC(C)=[OH+] | O | 948.1 |
| CC(=O)NCNC(=O)C(N)NC(C)=[OH+] | O | 926.0 |

CC(O)C(O)C#N

| ion formed | atom | proton affinity (kJ/mol) |
| --- | --- | --- |
| CC(O)C(O)C#[NH+] | N | 790.1 |
| CC([OH2+])C(O)C#N | O | 766.6 |
| CC(O)C([OH2+])C#N | O | 747.8 |

CC(=O)c1ccc2cccc(C(C)(C)C)c2c1

| ion formed | atom | proton affinity (kJ/mol) |
| --- | --- | --- |
| CC(=[OH+])c1ccc2cccc(C(C)(C)C)c2c1 | O | 885.6 |

CN(C)c1ccncc1Cc1ccccc1

| ion formed | atom | proton affinity (kJ/mol) |
| --- | --- | --- |
| CN(C)c1cc[nH+]cc1Cc1ccccc1 | N | 1005.0 |
| C[NH+](C)c1ccncc1Cc1ccccc1 | N | 953.3 |